**Calculated conformers of CCO[C@@]1(Oc2ncsn2)C[C@@H]1S (isolated molecules, atoms numbered as in the SMILES, hydrogens last, machine-learned potential, ±0.1 kcal/mol)**

conformer: shape, energy above the lowest (kcal/mol)
- 1: C1-C2-O3-C4 -179°; C2-O3-C4-O5 -68°; O3-C4-O5-C6 -64°; C4-O5-C6-N7 -19°; C11-C12-S13-H23 -145°, 0.00
- 2: C1-C2-O3-C4 178°; C2-O3-C4-O5 65°; O3-C4-O5-C6 76°; C4-O5-C6-N7 -176°; C11-C12-S13-H23 -131°, 0.37
- 3: C1-C2-O3-C4 -179°; C2-O3-C4-O5 66°; O3-C4-O5-C6 76°; C4-O5-C6-N7 -173°; C11-C12-S13-H23 79°, 0.75
- 4: C1-C2-O3-C4 176°; C2-O3-C4-O5 64°; O3-C4-O5-C6 69°; C4-O5-C6-N7 20°; C11-C12-S13-H23 -131°, 1.21
- 5: C1-C2-O3-C4 177°; C2-O3-C4-O5 65°; O3-C4-O5-C6 71°; C4-O5-C6-N7 16°; C11-C12-S13-H23 79°, 1.61